# Computed enthalpies of homolysis (gas phase, 298.15 K, ±0.5 kcal/mol)

## CC(=O)CC(=O)CC(C)(C)C

bond: radicals formed | enthalpy of homolysis (kcal/mol)
C-C: [CH2]C(C)=O + CC(C)(C)C[C]=O | 76.7
C-C: acetyl radical, C[C]=O + [CH2]C(=O)CC(C)(C)C | 77.4
C-C: [CH2]C(=O)CC(C)=O + tert-butyl radical, C[C](C)C | 80.8
C-C: CC(=O)C[C]=O + [CH2]C(C)(C)C | 84.9
C-C: methyl radical, [CH3] + CC(C)(C)CC(=O)C[C]=O | 85.6
C-C: C[C](C)CC(=O)CC(C)=O + methyl radical, [CH3] | 86.2
C-H: CC(=O)[CH]C(=O)CC(C)(C)C + hydrogen atom, [H] | 91.9
C-H: CC(=O)CC(=O)[CH]C(C)(C)C + hydrogen atom, [H] | 92.3
C-H: [CH2]C(=O)CC(=O)CC(C)(C)C + hydrogen atom, [H] | 96.4
C-H: [CH2]C(C)(C)CC(=O)CC(C)=O + hydrogen atom, [H] | 102.3

## O=C(O)c1ccnnc1

C-C: O=[C]O + [c]1ccnnc1 | 103.0
C-H: O=C(O)c1c[c]nnc1 + hydrogen atom, [H] | 109.4
C-H: O=C(O)c1[c]nncc1 + hydrogen atom, [H] | 109.9
C-O: O=[C]c1ccnnc1 + hydroxyl radical, [OH] | 110.7
O-H: [O]C(=O)c1ccnnc1 + hydrogen atom, [H] | 111.4
C-H: O=C(O)c1[c]cnnc1 + hydrogen atom, [H] | 112.9

## CC(=O)Nc1ccc(C)cc1

C-N: acetyl radical, C[C]=O + Cc1ccc([NH])cc1 | 82.0
C-C: methyl radical, [CH3] + Cc1ccc(N[C]=O)cc1 | 87.6
C-H: [CH2]c1ccc(NC(C)=O)cc1 + hydrogen atom, [H] | 88.8
N-H: CC(=O)[N]c1ccc(C)cc1 + hydrogen atom, [H] | 95.1
C-H: [CH2]C(=O)Nc1ccc(C)cc1 + hydrogen atom, [H] | 97.9
C-C: CC(=O)Nc1cc[c]cc1 + methyl radical, [CH3] | 103.7
C-N: CC([NH])=O + Cc1cc[c]cc1 | 109.6
C-H: CC(=O)Nc1c[c]c(C)cc1 + hydrogen atom, [H] | 112.4
C-H: CC(=O)Nc1[c]cc(C)cc1 + hydrogen atom, [H] | 112.7

## [N-]=[N+]=CC(=O)Cc1ccncc1

C-C: [N-]=[N+]=C[C]=O + [CH2]c1ccncc1 | 71.0
C-H: [N-]=[N+]=CC(=O)[CH]c1ccncc1 + hydrogen atom, [H] | 86.3
C-C: [CH]=[N+]=[N-] + O=[C]Cc1ccncc1 | 88.8
C-C: [CH2]C(=O)C=[N+]=[N-] + [c]1ccncc1 | 96.2
C-H: [N-]=[N+]=[C]C(=O)Cc1ccncc1 + hydrogen atom, [H] | 104.5
C-H: [N-]=[N+]=CC(=O)Cc1c[c]ncc1 + hydrogen atom, [H] | 107.7
C-H: [N-]=[N+]=CC(=O)Cc1[c]cncc1 + hydrogen atom, [H] | 114.2

## C#CC1CC(O)C(=O)O1

C-H: C#CC1C[C](O)C(=O)O1 + hydrogen atom, [H] | 85.4
C-H: C#C[C]1CC(O)C(=O)O1 + hydrogen atom, [H] | 86.7
C-O: C#CC1C[CH]C(=O)O1 + hydroxyl radical, [OH] | 90.2
C-H: C#CC1[CH]C(O)C(=O)O1 + hydrogen atom, [H] | 102.6
O-H: C#CC1CC([O])C(=O)O1 + hydrogen atom, [H] | 108.6
C-C: [C]#C + O=C1O[CH]CC1O | 120.7
C-H: [C]#CC1CC(O)C(=O)O1 + hydrogen atom, [H] | 133.8

## O=C1CCC(c2ccccc2)CC1S

C-S: O=C1[CH]CC(c2ccccc2)CC1 + sulfanyl radical, [SH] | 65.9
C-H: O=C1CCC(c2ccccc2)C[C]1S + hydrogen atom, [H] | 79.5
S-H: O=C1CCC(c2ccccc2)CC1[S] + hydrogen atom, [H] | 87.5
C-H: O=C1CC[C](c2ccccc2)CC1S + hydrogen atom, [H] | 88.3
C-H: O=C1[CH]CC(c2ccccc2)CC1S + hydrogen atom, [H] | 91.4
C-H: O=C1CCC(c2ccccc2)[CH]C1S + hydrogen atom, [H] | 97.7
C-H: O=C1C[CH]C(c2ccccc2)CC1S + hydrogen atom, [H] | 98.7
C-C: O=C1CC[CH]CC1S + phenyl radical, [c]1ccccc1 | 101.9
C-H: O=C1CCC(c2[c]cccc2)CC1S + hydrogen atom, [H] | 111.9
C-H: O=C1CCC(c2c[c]ccc2)CC1S + hydrogen atom, [H] | 112.7
C-H: O=C1CCC(c2cc[c]cc2)CC1S + hydrogen atom, [H] | 113.1

## C#CC1CCC(C(F)(F)F)O1

C-H: C#C[C]1CCC(C(F)(F)F)O1 + hydrogen atom, [H] | 84.4
C-C: C#CC1CC[CH]O1 + F[C](F)F | 95.3
C-H: C#CC1CC[C](C(F)(F)F)O1 + hydrogen atom, [H] | 95.6
C-H: C#CC1C[CH]C(C(F)(F)F)O1 + hydrogen atom, [H] | 99.9
C-H: C#CC1[CH]CC(C(F)(F)F)O1 + hydrogen atom, [H] | 101.3
C-C: [C]#C + FC(F)(F)C1CC[CH]O1 | 119.0
C-F: C#CC1CCC([C](F)F)O1 + fluorine atom, [F] | 127.6
C-H: [C]#CC1CCC(C(F)(F)F)O1 + hydrogen atom, [H] | 133.1